Isomers, calculated (gas phase, 298.15 K):

C11H20N6OSSi (±0.3 kcal/mol):

isomer: enthalpy above the lowest of these (kcal/mol)
CC[Si@](C)(CC#CC[C@@H](NN)NC(C)=O)c1nnsn1: 0.5
CC[Si@](C)(CC#CC[C@H](NN)NC(C)=O)c1nnsn1: 0.0

C8H14O2 (±0.5 kcal/mol):

COC[C@H]1CC[C@@H]1[C@H]1CO1: 81.7
OCC/C=C/OCC1CC1: 70.4
CO[C@H]1C[C@H](C)CCC1=O: 31.0
C=CCC(C)(C)OC(C)=O: 24.2
CC(=O)CC[C@H](C)C(C)=O: 19.8
C[C@@H]1CC[C@@H](C(=O)O)CC1: 0.0

C9H18O2 (±0.2 kcal/mol):

CO[C@H]1CCC[C@H](CCO)C1: 0.5
CO[C@H]1CCC[C@@H](CCO)C1: 0.0

C5H11NO (±0.3 kcal/mol):

NCCCCC=O: 2.2
CCC[C@H](N)C=O: 0.0

C5H5F3O2 (±0.5 kcal/mol):

FC(F)(F)[C@H]1C=CCOO1: 47.0
OC[C@H]1C=C1OC(F)(F)F: 37.8
COC1=C[C@H]1OC(F)(F)F: 35.3
OC1=C[C@H](OC(F)(F)F)C1: 0.0

C15H28N2O3S (±0.3 kcal/mol):

CO[C@]1(C)CN[C@H]2[C@H]1[C@@H](O)C[C@@H]2NC[C@H]1O[C@H](C)CCS1: 11.7
CO[C@]1(C)CN[C@H]2[C@@H]1[C@H](O)C[C@@H]2NC[C@@H]1O[C@@H](C)CCS1: 0.4
CO[C@]1(C)CN[C@H]2[C@@H]1[C@H](O)C[C@@H]2NC[C@H]1O[C@H](C)CCS1: 0.0
CO[C@]1(C)CN[C@H]2[C@@H]1[C@@H](O)C[C@H]2NC[C@@H]1O[C@H](C)CCS1: 0.0

C6H13N3O (±0.2 kcal/mol):

N[C@H]1N[C@@H]2CCNC[C@H]2O1: 3.7
N[C@H]1N[C@H]2CCNC[C@@H]2O1: 3.3
N[C@H]1N[C@H]2CCNC[C@H]2O1: 0.8
N[C@H]1N[C@@H]2CCNC[C@@H]2O1: 0.0

C8H13NO2 (±0.2 kcal/mol):

NC(=O)/C(=C/CCO)C1CC1: 2.0
NC(=O)/C(=C\CCO)C1CC1: 0.0